**Bond strengths of NCCCCl (computed, gas phase, 298.15 K, from a machine-learned potential, ±0.4 kcal/mol)**

| bond | radicals formed | bond dissociation enthalpy (kcal/mol) |
| --- | --- | --- |
| C-N | amino radical ([NH2]) + [CH2]CCCl | 86.4 |
| C-C | [CH2]N + [CH2]CCl | 82.6 |
| C-C | [CH2]CN + [CH2]Cl | 89.5 |
| C-Cl | [CH2]CCN + chlorine atom ([Cl]) | 85.6 |
| N-H | [NH]CCCCl + hydrogen atom ([H]) | 99.2 |
| C-H | N[CH]CCCl + hydrogen atom ([H]) | 92.0 |
| C-H | NC[CH]CCl + hydrogen atom ([H]) | 98.4 |
| C-H | NCC[CH]Cl + hydrogen atom ([H]) | 97.6 |